Proton affinities, computed (gas phase, 298.15 K, ±0.5 kcal/mol)

CCCOC(=O)CO

ion formed       atom  proton affinity (kcal/mol)
CCCOC(=[OH+])CO  O     201.8
CCC[OH+]C(=O)CO  O     184.2

CCCOC(=O)CS

ion formed       atom  proton affinity (kcal/mol)
CCCOC(=[OH+])CS  O     197.8
CCC[OH+]C(=O)CS  O     184.4

CCOC(=O)CC

ion formed      atom  proton affinity (kcal/mol)
CCOC(=[OH+])CC  O     200.1
CC[OH+]C(=O)CC  O     182.5

CCOC(=O)CC#N

ion formed        atom  proton affinity (kcal/mol)
CCOC(=[OH+])CC#N  O     189.9
CCOC(=O)CC#[NH+]  N     189.2
CC[OH+]C(=O)CC#N  O     171.8